Tautomers (calculated, isolated molecules, 298.15 K, ±0.016 to 0.04 eV)

| tautomer A | tautomer B | ΔH (A to B) (eV) | ΔG (A to B) (eV) | B at equilibrium (%) |
| --- | --- | --- | --- | --- |
| O=[N+]([O-])C1CCCC(C2CC2)O1 | [O-][N+](O)=C1CCCC(C2CC2)O1 | 0.632 | 0.608 | <1 |
| C=CCc1cc(CC#N)[nH]n1 | C=CCc1cc(CC#N)n[nH]1 | -0.083 | -0.077 | 95 |
| COC(=O)c1oc(N)cc1SC | COC(=O)C1OC(=N)C=C1SC | 0.185 | 0.195 | <1 |
| COC(=O)c1oc(N)cc1SC | COC(=O)C1=C(SC)CC(=N)O1 | 0.285 | 0.284 | <1 |
| COC(=O)c1oc(N)cc1SC | COC(O)=C1OC(=N)C=C1SC | 1.099 | 1.099 | <1 |
| O=Cc1nn[nH]c1Cl | O=CC1N=NN=C1Cl | 1.115 | 1.083 | <1 |
| O=Cc1nn[nH]c1Cl | OC=C1N=NN=C1Cl | 0.712 | 0.718 | <1 |
| O=Cc1nn[nH]c1Cl | O=Cc1[nH]nnc1Cl | -0.092 | -0.090 | 97 |
| O=Cc1nn[nH]c1Cl | O=Cc1n[nH]nc1Cl | -0.154 | -0.152 | >99 |
| CSc1cc(C=O)nc(C(N)=O)n1 | CSc1cc(C=O)nc(C(=N)O)n1 | 0.523 | 0.541 | <1 |
| NC(=O)C1CCC(S(=O)(=O)NC2Cc3nonc32)O1 | N=C(O)C1CCC(S(=O)(=O)NC2Cc3nonc32)O1 | 0.556 | 0.585 | <1 |
| NC(=O)C1CCC(S(=O)(=O)NC2Cc3nonc32)O1 | NC(O)=C1CCC(S(=O)(=O)NC2Cc3nonc32)O1 | 1.165 | 1.141 | <1 |
| O=C(O)CC(=O)Nc1cccc(O)c1 | O=C(O)C=C(O)Nc1cccc(O)c1 | 0.351 | 0.386 | <1 |
| O=C(O)CC(=O)Nc1cccc(O)c1 | O=C1C=CC=C(N=C(O)C=C(O)O)C1 | 1.634 | 1.648 | <1 |
| O=C(O)CC(=O)Nc1cccc(O)c1 | OC(O)=CC(O)=Nc1cccc(O)c1 | 0.915 | 0.959 | <1 |
| O=C(O)CC(=O)Nc1cccc(O)c1 | O=C(O)CC(O)=Nc1cccc(O)c1 | 0.541 | 0.555 | <1 |
| O=C(O)C1C=CC=C1 | OC(O)=C1C=CC=C1 | 0.527 | 0.529 | <1 |
| O=C(O)C1C=CC=C1 | O=C(O)C1=CC=CC1 | -0.283 | -0.279 | >99 |